Calculated conformers of CSC[C@@H](C)OC(=O)CBr (gas phase, atoms numbered as in the SMILES, hydrogens last, from a machine-learned potential, ±0.1 kcal/mol):

conformer: shape | energy above the lowest (kcal/mol)
1: C1-S2-C3-C4 -68°; S2-C3-C4-C5 -175°; C3-C4-O6-C7 106°; C4-O6-C7-O8 4°; O6-C7-C9-Br10 -76° | 0.00
2: C1-S2-C3-C4 77°; S2-C3-C4-C5 74°; C3-C4-O6-C7 79°; C4-O6-C7-O8 6°; O6-C7-C9-Br10 80° | 0.14
3: C1-S2-C3-C4 -70°; S2-C3-C4-C5 177°; C3-C4-O6-C7 144°; C4-O6-C7-O8 -2°; O6-C7-C9-Br10 -77° | 0.98
4: C1-S2-C3-C4 90°; S2-C3-C4-C5 178°; C3-C4-O6-C7 158°; C4-O6-C7-O8 -2°; O6-C7-C9-Br10 -76° | 1.21
5: C1-S2-C3-C4 -80°; S2-C3-C4-C5 -49°; C3-C4-O6-C7 84°; C4-O6-C7-O8 -1°; O6-C7-C9-Br10 93° | 1.21